**Bonds broken and formed (computed, gas phase, 298.15 K, bond dissociation enthalpies in kJ/mol, ±2 kJ/mol)**

CC(C)CC(=O)NCC=O + C -> CC(=O)CNC(=O)CC(C)C + [H][H]
Broken: C-H in CC(C)CC(=O)NCC=O 383.6, C-H in C 438.0
Formed: C-C in CC(=O)CNC(=O)CC(C)C 366.7, H-H in [H][H] 435.4
ΔH = 821.6 - 802.1 = 19.5 kJ/mol